# Calculated geometry (isolated molecules, Å, at the energy minimum)

18
C6H8O4
H -2.214 -1.973 1.608
C -2.886 -0.016 0.800
H 3.928 0.630 -0.967
C -1.860 -1.075 1.116
H -2.826 0.241 -0.262
H 3.237 -0.310 -2.302
O 2.116 -1.117 -0.114
H 3.350 1.469 -2.435
O -2.746 1.137 1.605
C 1.477 -0.138 -0.408
H -1.956 1.582 1.278
H 0.108 -1.832 1.077
O -0.436 1.227 0.008
H -3.881 -0.407 0.996
C -0.548 -1.009 0.837
C 0.070 0.131 0.148
C 3.191 0.633 -1.765
O 1.878 0.827 -1.220

Structure: COC(=O)C(=O)/C=C\CO